Calculated conformers of FC(F)[C@H]1C[C@H](/N=C/[C@@H]2CCc3cnncc32)C1 (isolated molecules, atoms numbered as in the SMILES, hydrogens last, ±0.4 kJ/mol)

| conformer | shape | relative energy (kJ/mol) |
| --- | --- | --- |
| 1 | F1-C2-C4-C5 -169°; C5-C6-N7-C8 131°; N7-C8-C9-C10 1° | 0.0 |
| 2 | F1-C2-C4-C5 -52°; C5-C6-N7-C8 131°; N7-C8-C9-C10 -127° | 0.4 |
| 3 | F1-C2-C4-C5 72°; C5-C6-N7-C8 129°; N7-C8-C9-C10 -126° | 1.7 |
| 4 | F1-C2-C4-C5 -48°; C5-C6-N7-C8 131°; N7-C8-C9-C10 -125° | 3.0 |
| 5 | F1-C2-C4-C5 -169°; C5-C6-N7-C8 135°; N7-C8-C9-C10 0° | 3.5 |